## Computed conformers (isolated molecules, atoms numbered as in the SMILES, hydrogens last, ±0.004 eV)

### C(=N/c1ccc2c(c1)CCS2)/c1ccccc1

| conformer | shape | relative energy (eV) |
| --- | --- | --- |
| 1 | C1-N2-C3-C4 122°; N2-C1-C12-C13 -32° | 0.000 |
| 2 | C1-N2-C3-C4 122°; N2-C1-C12-C13 152° | 0.005 |
| 3 | C1-N2-C3-C4 66°; N2-C1-C12-C13 -156° | 0.005 |
| 4 | C1-N2-C3-C4 62°; N2-C1-C12-C13 -153° | 0.008 |

### C(=N\c1ccc2c(c1)CCS2)/c1ccccc1

| conformer | shape | relative energy (eV) |
| --- | --- | --- |
| 1 | C1-N2-C3-C4 -43°; N2-C1-C12-C13 -3° | 0.000 |
| 2 | C1-N2-C3-C4 -42°; N2-C1-C12-C13 -2° | 0.002 |

### C(=N\c1ccc2c(n1)CCCC2)/[C@@H]1CCCCc2ncnnc21

| conformer | shape | relative energy (eV) |
| --- | --- | --- |
| 1 | C1-N2-C3-C4 -145°; N2-C1-C13-C14 133° | 0.000 |
| 2 | C1-N2-C3-C4 148°; N2-C1-C13-C14 -21° | 0.052 |
| 3 | C1-N2-C3-C4 -163°; N2-C1-C13-C14 -15° | 0.075 |
| 4 | C1-N2-C3-C4 -158°; N2-C1-C13-C14 -11° | 0.078 |

### C(=N/c1ccc2ccccc2c1)/[C@@H]1CCCc2[nH]cnc2C1

| conformer | shape | relative energy (eV) |
| --- | --- | --- |
| 1 | C1-N2-C3-C4 118°; N2-C1-C13-C14 -119° | 0.000 |
| 2 | C1-N2-C3-C4 115°; N2-C1-C13-C14 -118° | 0.001 |
| 3 | C1-N2-C3-C4 103°; N2-C1-C13-C14 -88° | 0.014 |
| 4 | C1-N2-C3-C4 122°; N2-C1-C13-C14 -126° | 0.029 |